Electron affinities of radicals (computed, gas phase, 298.15 K, ±2 kJ/mol):

radical: anion; electron affinity (kJ/mol)
C#Cc1cscc1C[O]: C#Cc1cscc1C[O-]; 215.3
[C]#Cc1cscc1CC: [C-]#Cc1cscc1CC; 304.8
[C]#Cc1cscc1CO: [C-]#Cc1cscc1CO; 336.4
[C]#Cc1cscc1C#N: [C-]#Cc1cscc1C#N; 343.2